## Heats of reaction (calculated, gas phase, 298.15 K, ±3 kJ/mol)

{"reaction": "CNC(=O)NCS + ClCl (chlorine) = CNC(=O)NC(S)Cl + Cl (hydrogen chloride)", "type": "chlorination of a saturated carbon", "reaction_enthalpy_kj_per_mol": -112.9}
{"reaction": "CNC(=O)NCS + O (water) = CN (methylamine) + O=C(O)NCS", "type": "hydrolysis of the C(=O)-N bond", "reaction_enthalpy_kj_per_mol": 19.3}
{"reaction": "CNC(=O)NCS + ClCl (chlorine) = O=C(NCS)NCCl + Cl (hydrogen chloride)", "type": "chlorination of a saturated carbon", "reaction_enthalpy_kj_per_mol": -126.3}
{"reaction": "CNC(=O)NCS + O (water) = CNC(=O)O + NCS", "type": "hydrolysis of the C(=O)-N bond", "reaction_enthalpy_kj_per_mol": 13.9}
{"reaction": "CN(C)CC(=O)c1cccc(-c2ccccc2)c1 + O (water) = CN(C)CC(O)(O)c1cccc(-c2ccccc2)c1", "type": "hydration of the carbonyl group", "reaction_enthalpy_kj_per_mol": -28.5}
{"reaction": "CN(C)CC(=O)c1cccc(-c2ccccc2)c1 + [H][H] (hydrogen) = CN(C)CC(O)c1cccc(-c2ccccc2)c1", "type": "hydrogenation of the C=O bond", "reaction_enthalpy_kj_per_mol": -59.9}
{"reaction": "CN(C)CC(=O)c1cccc(-c2ccccc2)c1 + ClCl (chlorine) = CN(C)CC(=O)c1cccc(-c2ccccc2)c1Cl + Cl (hydrogen chloride)", "type": "chlorination of the aromatic ring", "reaction_enthalpy_kj_per_mol": -97.8}
{"reaction": "CN(C)CC(=O)c1cccc(-c2ccccc2)c1 + NO (hydroxylamine) = CN(C)CC(=NO)c1cccc(-c2ccccc2)c1 + O (water)", "type": "oxime formation", "reaction_enthalpy_kj_per_mol": -42.4}
{"reaction": "COC(=O)COC(=O)C(N)C(C)=O + ClCl (chlorine) = COC(=O)COC(=O)C(N)C(=O)CCl + Cl (hydrogen chloride)", "type": "chlorination of a saturated carbon", "reaction_enthalpy_kj_per_mol": -101.5}
{"reaction": "COC(=O)COC(=O)C(N)C(C)=O + O (water) = CC(=O)C(N)C(=O)O + COC(=O)CO", "type": "hydrolysis of the C(=O)-O bond", "reaction_enthalpy_kj_per_mol": 0.3}
{"reaction": "COC(=O)COC(=O)C(N)C(C)=O + NO (hydroxylamine) = COC(=O)COC(=O)C(N)C(C)=NO + O (water)", "type": "oxime formation", "reaction_enthalpy_kj_per_mol": -38.8}
{"reaction": "COC(=O)COC(=O)C(N)C(C)=O + O (water) = COC(=O)COC(=O)C(N)C(C)(O)O", "type": "hydration of the carbonyl group", "reaction_enthalpy_kj_per_mol": -31.5}
{"reaction": "C#CC(=O)C=CCO + Br (hydrogen bromide) = C#CC(=O)CC(Br)CO", "type": "addition of hydrogen bromide to the C=C bond", "reaction_enthalpy_kj_per_mol": -70.5}
{"reaction": "C#CC(=O)C=CCO + Cl (hydrogen chloride) = C#CC(=O)C(Cl)CCO", "type": "addition of hydrogen chloride to the C=C bond", "reaction_enthalpy_kj_per_mol": -45.9}
{"reaction": "C#CC(=O)C=CCO + C (methane) = C#CC(=O)C=C + CCO (ethanol)", "type": "exchange of groups with methane", "reaction_enthalpy_kj_per_mol": 20.5}
{"reaction": "C#CC(=O)C=CCO + [H][H] (hydrogen) = C#CC(=O)CCCO", "type": "hydrogenation of the C=C bond", "reaction_enthalpy_kj_per_mol": -118.5}
{"reaction": "Nc1ccc(CC(O)CO)cc1 + ClCl (chlorine) = Nc1ccc(CC(O)(Cl)CO)cc1 + Cl (hydrogen chloride)", "type": "chlorination of a saturated carbon", "reaction_enthalpy_kj_per_mol": -150.1}
{"reaction": "Nc1ccc(CC(O)CO)cc1 + ClCl (chlorine) = Nc1ccc(CC(O)CO)c(Cl)c1 + Cl (hydrogen chloride)", "type": "chlorination of the aromatic ring", "reaction_enthalpy_kj_per_mol": -120.2}
{"reaction": "Nc1ccc(CC(O)CO)cc1 + ClCl (chlorine) = Nc1ccc(CC(O)CO)cc1Cl + Cl (hydrogen chloride)", "type": "chlorination of the aromatic ring", "reaction_enthalpy_kj_per_mol": -123.0}
{"reaction": "Nc1ccc(CC(O)CO)cc1 = Nc1ccc(CC(=O)CO)cc1 + [H][H] (hydrogen)", "type": "loss of hydrogen from the alcohol", "reaction_enthalpy_kj_per_mol": 63.5}